Conformers (computed, isolated molecules, atoms numbered as in the SMILES, hydrogens last, ±0.4 kJ/mol):

C/C(=N\O)[C@H]1NC[C@]1(P(C)C)S(N)(=O)=O

| conformer | shape | energy above the lowest (kJ/mol) |
| --- | --- | --- |
| 1 | C2-N3-O4-H19 180°; C1-C2-C5-N6 178°; C7-C8-P9-C10 -160°; C7-C8-S12-N13 -38°; C8-S12-N13-H30 75° | 0.00 |
| 2 | C2-N3-O4-H19 180°; C1-C2-C5-N6 179°; C7-C8-P9-C10 -162°; C7-C8-S12-N13 -42°; C8-S12-N13-H30 -115° | 6.09 |
| 3 | C2-N3-O4-H19 178°; C1-C2-C5-N6 -27°; C7-C8-P9-C10 -173°; C7-C8-S12-N13 -154°; C8-S12-N13-H30 -151° | 11.49 |
| 4 | C2-N3-O4-H19 179°; C1-C2-C5-N6 -25°; C7-C8-P9-C10 -174°; C7-C8-S12-N13 -46°; C8-S12-N13-H30 -118° | 13.12 |
| 5 | C2-N3-O4-H19 180°; C1-C2-C5-N6 -174°; C7-C8-P9-C10 -69°; C7-C8-S12-N13 -54°; C8-S12-N13-H30 -117° | 19.00 |

C/C(=N\O)[C@H]1NC[C@@]1(P(C)C)S(N)(=O)=O

| conformer | shape | energy above the lowest (kJ/mol) |
| --- | --- | --- |
| 1 | C2-N3-O4-H19 179°; C1-C2-C5-N6 -180°; C7-C8-P9-C10 -48°; C7-C8-S12-N13 -61°; C8-S12-N13-H30 140° | 0.00 |
| 2 | C2-N3-O4-H19 -175°; C1-C2-C5-N6 168°; C7-C8-P9-C10 163°; C7-C8-S12-N13 38°; C8-S12-N13-H30 92° | 2.82 |
| 3 | C2-N3-O4-H19 176°; C1-C2-C5-N6 15°; C7-C8-P9-C10 39°; C7-C8-S12-N13 173°; C8-S12-N13-H30 -55°; hydrogen bond N13-H···N3 2.10 Å | 7.60 |
| 4 | C2-N3-O4-H19 -175°; C1-C2-C5-N6 169°; C7-C8-P9-C10 -53°; C7-C8-S12-N13 38°; C8-S12-N13-H30 -138° | 8.50 |
| 5 | C2-N3-O4-H19 -177°; C1-C2-C5-N6 168°; C7-C8-P9-C10 -56°; C7-C8-S12-N13 42°; C8-S12-N13-H30 99° | 11.36 |